Calculated reaction enthalpies from bond strengths (gas phase, 298.15 K, bond dissociation enthalpies in kJ/mol, from a machine-learned potential, ±2 kJ/mol)

CC(=O)CCC=C=O + hydrogen bromide (Br) -> CC(=O)C(Br)CC=C=O + hydrogen ([H][H])
Broken: C-H in CC(=O)CCC=C=O 389.5, Br-H in hydrogen bromide (Br) 364.7
Formed: C-Br in CC(=O)C(Br)CC=C=O 262.6, H-H in hydrogen ([H][H]) 435.4
ΔH = 754.2 - 698.0 = 56.2 kJ/mol